Distorted molecules, calculated positions (Å) and forces (eV/Å, ±0.009). Atoms in the order of the SMILES, hydrogens last

# C=C(C)[C@H]1C(=O)NC(=O)[C@H]1OC

Energy above the relaxed shape: 2.300 eV

Positions:
C1 -0.390 1.802 2.106
C2 -0.245 0.644 1.513
C3 -1.003 -0.578 2.046
C4 0.765 0.429 0.512
C5 1.625 -0.957 0.500
O6 2.039 -1.423 1.601
N7 1.851 -1.355 -0.781
C8 1.338 -0.662 -1.642
O9 1.363 -0.836 -2.848
C10 0.422 0.444 -0.934
O11 -0.938 -0.193 -1.009
C12 -1.555 0.089 -2.270
H13 0.279 2.600 1.760
H14 -1.159 2.056 2.761
H15 -0.360 -1.324 2.449
H16 -1.514 -0.989 1.099
H17 -1.764 -0.309 2.724
H18 1.634 1.208 0.655
H19 2.418 -2.180 -0.913
H20 0.428 1.346 -1.359
H21 -1.564 1.134 -2.551
H22 -1.034 -0.467 -3.106
H23 -2.690 -0.279 -2.308

Forces:
C1 1.505 1.896 -1.381
C2 -1.195 -2.495 2.277
C3 -0.625 0.269 -3.718
C4 4.940 -0.651 -1.568
C5 -0.337 1.334 6.711
O6 -0.852 0.519 -4.333
N7 4.403 -5.698 7.173
C8 -5.048 6.332 -7.157
O9 0.258 0.134 0.157
C10 -1.949 -5.031 0.611
O11 0.860 1.392 -0.888
C12 -1.635 -2.002 -1.362
H13 -0.440 0.011 0.330
H14 -0.944 0.093 1.150
H15 0.561 -0.409 0.279
H16 0.595 0.119 1.576
H17 -0.697 0.392 0.863
H18 -1.468 -1.250 -0.224
H19 -0.068 0.021 -0.407
H20 -0.064 3.378 -2.001
H21 0.129 0.409 0.359
H22 -0.453 0.547 0.931
H23 2.526 0.692 0.626

# C=C[C@H](S/C=C/c1ccc([N+](=O)[O-])cc1)C(F)F

Energy above the relaxed shape: 0.391 eV

Positions:
C1 -3.153 0.349 -2.059
C2 -3.628 0.159 -0.829
C3 -3.305 1.064 0.312
S4 -2.357 0.192 1.610
C5 -0.852 -0.002 0.752
C6 0.317 -0.172 1.385
C7 1.601 -0.436 0.736
C8 2.753 -0.486 1.530
C9 4.002 -0.718 0.976
C10 4.092 -0.899 -0.394
N11 5.406 -1.148 -0.992
O12 5.458 -1.290 -2.206
O13 6.371 -1.199 -0.243
C14 2.963 -0.847 -1.111
C15 1.734 -0.637 -0.645
C16 -4.541 1.632 0.983
F17 -5.344 0.631 1.422
F18 -5.250 2.350 0.079
H19 -3.392 -0.332 -2.862
H20 -2.525 1.199 -2.294
H21 -4.259 -0.690 -0.602
H22 -2.710 1.914 -0.024
H23 -0.940 -0.044 -0.328
H24 0.340 -0.107 2.467
H25 2.664 -0.338 2.598
H26 4.895 -0.759 1.582
H27 3.089 -1.017 -2.277
H28 0.863 -0.625 -1.284
H29 -4.306 2.276 1.829

Forces:
C1 0.023 0.024 -0.025
C2 -0.017 -0.020 0.019
C3 0.006 0.010 -0.007
S4 0.004 -0.007 -0.007
C5 -0.014 -0.001 0.008
C6 0.066 0.007 0.072
C7 -0.378 0.070 0.261
C8 -0.021 0.012 0.001
C9 0.331 -0.005 0.334
C10 1.375 0.087 2.104
N11 -0.132 -0.005 -0.275
O12 -0.020 0.006 0.061
O13 -0.104 0.015 0.009
C14 0.886 -1.004 -6.816
C15 -1.868 0.468 1.763
C16 -0.021 0.007 -0.025
F17 0.001 -0.005 0.009
F18 0.012 -0.001 0.015
H19 0.000 0.003 0.000
H20 -0.007 -0.015 0.003
H21 -0.001 0.006 0.003
H22 -0.001 0.002 -0.001
H23 0.002 0.001 -0.005
H24 -0.019 0.004 -0.003
H25 0.003 -0.001 0.000
H26 -0.038 0.012 0.045
H27 -0.233 0.366 2.547
H28 0.164 -0.032 -0.092
H29 0.001 -0.003 0.004

# COC(=O)/C=C(/c1ccc([N+](=O)[O-])cc1)C1CC1

Energy above the relaxed shape: 0.615 eV

Positions:
C1 -4.918 -0.816 -1.746
O2 -3.610 -0.281 -1.676
C3 -2.861 -0.773 -0.687
O4 -3.286 -1.629 0.102
C5 -1.552 -0.163 -0.722
C6 -0.508 -0.402 0.167
C7 0.726 0.313 -0.073
C8 0.851 1.675 0.372
C9 2.029 2.397 0.154
C10 3.083 1.722 -0.474
N11 4.359 2.494 -0.698
O12 5.262 1.923 -1.264
O13 4.368 3.649 -0.322
C14 2.972 0.450 -0.948
C15 1.820 -0.258 -0.671
C16 -0.570 -1.306 1.324
C17 0.612 -2.122 1.786
C18 0.050 -0.923 2.637
H19 -4.942 -1.896 -1.913
H20 -5.452 -0.297 -2.602
H21 -5.525 -0.573 -0.855
H22 -1.356 0.549 -1.514
H23 0.002 2.148 0.835
H24 2.091 3.360 0.530
H25 3.838 -0.047 -1.439
H26 1.748 -1.261 -1.093
H27 -1.525 -1.836 1.373
H28 1.581 -1.881 1.293
H29 0.442 -3.097 2.150
H30 -0.448 -1.144 3.523
H31 0.590 -0.017 2.581

Forces:
C1 -1.968 0.701 -0.870
O2 -0.245 0.045 -0.276
C3 -1.062 -1.653 1.397
O4 0.712 1.346 -1.203
C5 2.361 -0.038 1.453
C6 -2.247 -0.271 -1.229
C7 0.825 2.475 0.849
C8 0.380 -0.916 -0.798
C9 -0.673 -2.497 -0.219
C10 0.366 1.748 0.151
N11 -1.408 -0.446 0.096
O12 0.615 -0.313 -0.245
O13 0.170 0.329 0.166
C14 1.509 -0.894 -0.126
C15 -0.111 -1.146 -1.228
C16 -1.430 -1.092 -0.033
C17 0.911 2.943 0.023
C18 0.943 -1.353 -2.151
H19 0.267 0.236 0.116
H20 0.982 -0.647 0.875
H21 0.592 -0.233 -0.161
H22 -0.161 -0.088 -0.022
H23 -0.088 0.071 0.139
H24 0.437 1.646 0.352
H25 -0.856 0.608 0.369
H26 -0.068 0.140 0.341
H27 0.381 0.275 0.062
H28 -0.878 -0.564 0.549
H29 -0.132 -0.791 0.167
H30 -0.828 -0.265 1.176
H31 0.707 0.643 0.281

# C=C(C)c1cccc(P(C)(C)=O)c1

Energy above the relaxed shape: 8.698 eV

Positions:
C1 -3.281 -1.842 -1.181
C2 -2.532 -1.307 -0.422
C3 -2.895 -1.626 1.099
C4 -1.370 -0.619 -0.578
C5 -1.252 0.122 -1.769
C6 -0.159 0.870 -2.300
C7 0.879 0.902 -1.170
C8 0.700 0.390 0.020
P9 1.978 0.546 1.435
C10 2.243 2.199 1.577
C11 3.576 0.132 0.455
O12 1.673 -0.161 2.446
C13 -0.310 -0.473 0.266
H14 -3.095 -1.889 -2.331
H15 -4.272 -2.507 -1.174
H16 -3.138 -0.573 1.714
H17 -2.180 -2.104 1.629
H18 -3.984 -2.173 1.051
H19 -2.141 0.073 -2.668
H20 -0.208 1.454 -3.128
H21 1.682 1.546 -1.574
H22 2.991 2.420 2.157
H23 1.404 2.788 1.886
H24 2.497 2.848 0.462
H25 3.716 0.547 -0.410
H26 3.370 -1.067 0.219
H27 4.372 0.058 1.095
H28 -0.444 -0.865 1.176

Forces:
C1 -8.790 -6.869 -12.273
C2 2.558 0.930 11.948
C3 -5.735 3.976 -1.244
C4 3.220 3.193 -3.595
C5 -1.838 1.060 -6.215
C6 0.131 -3.813 8.569
C7 -0.519 3.716 -7.787
C8 2.993 -0.608 3.475
P9 5.809 9.843 -22.329
C10 -2.933 4.668 -5.675
C11 -4.759 -6.572 4.082
O12 -5.282 -12.682 18.674
C13 -2.119 0.250 -0.875
H14 0.188 0.656 1.805
H15 2.255 1.698 1.427
H16 0.761 -2.575 -1.602
H17 2.096 -1.822 1.475
H18 2.978 1.026 0.499
H19 1.955 -0.075 3.048
H20 0.261 1.322 -2.275
H21 0.222 -0.405 1.362
H22 4.308 1.110 3.305
H23 -0.732 0.045 0.538
H24 -0.591 -2.486 3.029
H25 0.762 2.782 -4.650
H26 0.489 2.816 0.371
H27 2.189 0.397 1.463
H28 0.121 -1.582 3.453

# C=C[C@H](CC#N)OC/C=C/OC(C)=O

Energy above the relaxed shape: 4.972 eV

Positions:
C1 -1.625 -0.928 -3.241
C2 -1.049 -0.034 -2.684
C3 0.151 0.044 -1.921
C4 1.406 0.677 -2.537
C5 1.125 2.151 -3.111
N6 0.852 3.227 -3.203
O7 0.706 -1.116 -1.494
C8 0.040 -1.798 -0.498
C9 0.661 -1.270 0.910
C10 -0.083 -0.542 1.778
O11 0.351 -0.054 2.840
C12 -0.519 0.631 3.619
C13 0.105 1.079 4.798
O14 -1.744 0.632 3.396
H15 -1.027 -2.014 -3.075
H16 -2.507 -0.992 -3.799
H17 -1.585 1.032 -2.764
H18 0.140 0.767 -0.862
H19 2.371 0.839 -2.113
H20 1.568 0.161 -3.625
H21 -1.037 -1.780 -0.440
H22 0.355 -2.925 -0.439
H23 1.590 -1.417 1.113
H24 -1.207 -0.350 1.680
H25 -0.516 1.636 5.514
H26 0.562 0.333 5.342
H27 0.913 1.851 4.703

Forces:
C1 -0.850 -11.984 -2.927
C2 0.838 11.932 3.048
C3 3.755 3.343 4.963
C4 -1.265 2.400 -7.261
C5 1.165 -7.650 2.612
N6 -1.304 5.660 -1.004
O7 0.203 -2.792 -0.825
C8 2.349 -1.975 4.563
C9 -7.563 1.306 -1.999
C10 -3.939 -2.895 -6.304
O11 2.930 2.552 4.976
C12 -4.438 -1.383 -1.371
C13 1.284 4.528 2.579
O14 2.937 0.482 0.342
H15 -1.864 2.468 -0.781
H16 -1.015 0.373 -0.564
H17 1.339 -1.967 0.215
H18 -1.211 -1.608 -2.601
H19 0.147 -0.785 1.288
H20 -0.005 0.537 2.670
H21 -0.361 0.486 -0.481
H22 -0.540 2.001 -0.953
H23 5.826 -1.075 0.874
H24 1.656 -0.494 -0.538
H25 -0.601 -0.615 -0.587
H26 0.912 -2.008 0.879
H27 -0.385 -0.839 -0.811

# N#Cc1ccc(C[C@H](N=O)[C@@H]2CO2)cc1

Energy above the relaxed shape: 1.908 eV

Positions:
N1 -4.029 1.260 -3.273
C2 -3.167 0.830 -2.756
C3 -2.083 0.227 -1.927
C4 -0.804 0.236 -2.467
C5 0.261 -0.296 -1.646
C6 0.018 -0.790 -0.429
C7 1.082 -1.396 0.415
C8 1.851 -0.177 1.115
N9 3.006 -0.926 1.822
O10 4.114 -0.751 1.331
C11 0.971 0.420 2.122
C12 0.174 1.613 1.657
O13 1.516 1.807 2.376
C14 -1.270 -0.853 0.002
C15 -2.380 -0.353 -0.676
H16 -0.641 0.671 -3.382
H17 1.258 -0.221 -2.070
H18 1.852 -1.919 -0.217
H19 0.699 -2.137 1.157
H20 2.300 0.441 0.399
H21 0.672 -0.225 2.960
H22 0.310 2.039 0.691
H23 -0.496 1.871 2.299
H24 -1.583 -1.320 1.026
H25 -3.398 -0.383 -0.312

Forces:
N1 -7.044 3.615 -4.479
C2 7.876 -4.312 5.597
C3 -1.478 0.602 -1.289
C4 0.651 -1.451 3.748
C5 -0.462 2.061 -3.843
C6 0.349 -1.772 1.207
C7 1.853 0.245 0.058
C8 0.188 -4.317 0.669
N9 0.667 0.539 -0.313
O10 -1.718 0.001 0.338
C11 0.793 3.150 -0.841
C12 6.629 -2.073 -1.050
O13 -2.095 -1.791 0.136
C14 -3.896 -0.875 3.272
C15 1.265 0.462 -1.120
H16 0.526 0.784 -1.936
H17 0.011 -0.229 0.224
H18 -0.812 0.385 0.501
H19 0.248 0.808 -0.498
H20 0.227 1.276 -0.940
H21 0.075 0.657 -0.217
H22 -0.633 -0.235 -0.663
H23 -4.611 1.825 3.156
H24 1.174 0.727 -1.827
H25 0.215 -0.084 0.108